Relaxed molecules: calculated positions (pm); atoms in the order of the SMILES, hydrogens last

atom x y z
C1 -45.6 129.2 -244.7
C2 -8.8 44.7 -131.3
C3 22.4 -26.1 -38.8
N4 60.6 -110.2 61.4
C5 -35.0 -124.4 172.6
C6 89.1 -46.1 190.9
H7 -3.0 90.7 -337.3
H8 -153.7 133.3 -256.5
H9 -9.4 230.8 -230.6
H10 -127.8 -70.0 163.6
H11 -41.5 -224.5 212.6
H12 80.3 61.6 194.2
H13 172.4 -89.1 244.2

Bonds of each atom but hydrogen, with their lengths:
C1: C2 146.1, H7 109.0, H8 108.8, H9 108.8
C2: C1 146.1, C3 120.6
C3: C2 120.6, N4 136.3
N4: C3 136.3, C5 147.3, C6 147.3
C5: N4 147.3, C6 147.9, H10 107.9, H11 108.0
C6: N4 147.3, C5 147.9, H12 108.1, H13 107.8

Triple bond: C2#C3

SMILES: CC#CN1CC1

---

atom x y z
O1 368.6 -70.5 34.1
C2 249.3 -48.1 16.1
C3 163.7 -133.3 -65.9
C4 32.8 -105.6 -83.6
N5 -27.1 3.0 -24.9
C6 -163.6 31.9 -54.8
C7 -256.3 61.8 53.7
O8 -257.5 -64.9 -12.9
C9 48.3 87.5 52.5
C10 179.8 66.1 74.4
H11 207.4 -220.4 -112.2
H12 -33.2 -167.6 -142.7
H13 -181.4 70.5 -154.5
H14 -342.1 124.8 34.4
H15 -219.6 58.8 155.5
H16 -5.0 171.8 94.0
H17 236.0 134.3 136.5

Bonds of each atom but hydrogen, with their lengths:
O1: C2 122.7
C2: O1 122.7, C3 146.0, C10 145.8
C3: C2 146.0, C4 135.0, H11 107.9
C4: C3 135.0, N5 137.2, H12 108.1
N5: C4 137.2, C6 142.7, C9 137.2
C6: N5 142.7, C7 145.8, O8 141.2, H13 108.4
C7: C6 145.8, O8 143.1, H14 108.2, H15 108.3
O8: C6 141.2, C7 143.1
C9: N5 137.2, C10 135.0, H16 108.0
C10: C2 145.8, C9 135.0, H17 108.0

Double bond: O1=C2
Aromatic bonds: C2:C3, C2:C10, C3:C4, C4:N5, N5:C9, C9:C10

SMILES: O=c1ccn([C@@H]2CO2)cc1

---

atom x y z
C1 -81.5 178.4 158.3
C2 24.0 68.3 153.7
C3 137.5 99.3 250.7
C4 77.6 42.8 11.4
C5 133.8 167.3 -51.9
C6 117.9 200.3 -180.2
C7 45.2 113.7 -278.8
C8 25.3 -27.0 -224.2
C9 -27.4 -22.0 -80.5
C10 -70.0 -157.0 -31.5
C11 -194.8 -197.8 6.3
C12 -199.8 -334.0 47.4
C13 -77.9 -394.8 40.0
S14 42.7 -286.8 -16.6
H15 -168.0 155.1 96.4
H16 -117.0 192.3 260.5
H17 -40.4 273.4 123.8
H18 -22.7 -25.0 186.3
H19 185.6 194.4 227.3
H20 99.6 106.5 352.7
H21 213.6 21.4 248.4
H22 159.6 -29.6 22.3
H23 190.4 233.9 12.1
H24 159.9 293.4 -216.4
H25 -51.8 158.6 -302.9
H26 100.8 110.2 -372.7
H27 120.8 -80.2 -224.6
H28 -43.4 -83.7 -287.0
H29 -117.1 40.9 -80.3
H30 -280.4 -131.6 5.0
H31 -289.4 -384.2 80.5
H32 -52.3 -496.4 64.3

Bonds of each atom but hydrogen, with their lengths:
C1: C2 152.6, H15 108.9, H16 109.1, H17 109.1
C2: C1 152.6, C3 152.5, C4 154.2, H18 109.3
C3: C2 152.5, H19 109.1, H20 109.1, H21 108.9
C4: C2 154.2, C5 150.6, C9 153.8, H22 109.9
C5: C4 150.6, C6 133.4, H23 108.3
C6: C5 133.4, C7 150.0, H24 108.4
C7: C6 150.0, C8 152.2, H25 109.6, H26 109.2
C8: C7 152.2, C9 153.1, H27 109.3, H28 109.0
C9: C4 153.8, C8 153.1, C10 149.8, H29 109.6
C10: C9 149.8, C11 136.6, S14 172.5
C11: C10 136.6, C12 142.4, H30 108.2
C12: C11 142.4, C13 136.4, H31 107.9
C13: C12 136.4, S14 171.5, H32 107.6
S14: C10 172.5, C13 171.5

Double bond: C5=C6
Aromatic bonds: C10:C11, C10:S14, C11:C12, C12:C13, C13:S14

SMILES: CC(C)[C@@H]1C=CCC[C@H]1c1cccs1